**Tautomers (calculated, gas phase, 298.15 K, ±2 kJ/mol)**

tautomer A	tautomer B	ΔH (A to B) (kJ/mol)	ΔG (A to B) (kJ/mol)	B at equilibrium (%)
COC(O)=CC(=O)OC(C)CC=O	COC(=O)CC(=O)OC(C)CC=O	-39	-45	>99
COC(O)=CC(=O)OC(C)C=CO	COC(=O)CC(=O)OC(C)CC=O	-76	-83	>99
COC(=O)C=C(O)OC(C)CC=O	COC(=O)CC(=O)OC(C)CC=O	-37	-42	>99
COC(=O)CC(=O)OC(C)C=CO	COC(=O)CC(=O)OC(C)CC=O	-37	-37	>99